# Bonds broken and formed (computed, isolated molecules, 298.15 K, bond dissociation enthalpies in kJ/mol, ±1.9 kJ/mol)

NC(=O)C1CCN1 + methane (C) -> CC(=O)C1CCN1 + ammonia (N): ΔH 56.4 kJ/mol
  broken: C-N in NC(=O)C1CCN1 422.3, C-H in methane (C) 438.0
  formed: C-C in CC(=O)C1CCN1 355.3, N-H in ammonia (N) 448.6